A relaxed molecule: calculated positions (Å); atoms in the order of the SMILES, hydrogens last

C=C/C=C(/C(N)=O)C(=O)S(C)(=O)=O:

22
C=C/C=C(/C(N)=O)C(=O)S(C)(=O)=O
C 1.514 -3.252 0.062
C 0.830 -2.116 0.270
C 1.410 -0.859 -0.140
C 0.935 0.407 -0.055
C 1.921 1.477 -0.493
N 1.594 2.761 -0.228
O 2.944 1.169 -1.074
C -0.398 0.795 0.420
O -0.686 1.850 0.943
S -1.860 -0.302 0.088
C -3.161 0.888 0.040
O -1.710 -0.882 -1.211
O -2.059 -1.136 1.240
H 1.113 -4.209 0.361
H 2.483 -3.240 -0.415
H -0.131 -2.150 0.760
H 2.416 -0.914 -0.543
H 0.825 2.986 0.376
H 2.280 3.455 -0.467
H -2.973 1.591 -0.766
H -3.236 1.387 1.000
H -4.051 0.296 -0.167

Bonds of each atom but hydrogen, with their lengths:
C1: C2 1.342, H14 1.080, H15 1.080
C2: C1 1.342, C3 1.444, H16 1.079
C3: C2 1.444, C4 1.355, H17 1.085
C4: C3 1.355, C5 1.520, C8 1.467
C5: C4 1.520, N6 1.351, O7 1.216
N6: C5 1.351, H18 1.003, H19 1.005
O7: C5 1.216
C8: C4 1.467, O9 1.212, S10 1.858
O9: C8 1.212
S10: C8 1.858, C11 1.764, O12 1.430, O13 1.436
C11: S10 1.764, H20 1.086, H21 1.085, H22 1.089
O12: S10 1.430
O13: S10 1.436

Angles: C1–C2–C3 119°, C2–C3–C4 131°, C3–C4–C5 114°, C3–C4–C8 126°, C5–C4–C8 120°, C4–C5–N6 117°, C4–C5–O7 120°, N6–C5–O7 123°, C4–C8–O9 126°, C4–C8–S10 120°, O9–C8–S10 114°, C8–S10–C11 101°, C8–S10–O12 109°, C8–S10–O13 108°, C11–S10–O12 109°, C11–S10–O13 108°, O12–S10–O13 120°